Distorted molecules, calculated positions (pm) and forces (nN, ±0.014). Atoms in the order of the SMILES, hydrogens last

NCCC(=O)/C=C/C(=O)O

Energy above the relaxed shape: 1558 zJ

atom x y z Fx Fy Fz
N1 110.9 -163.2 268.6 2.214 -0.030 -6.465
C2 210.8 -62.8 192.4 -24.496 -24.316 -31.521
C3 108.1 26.9 109.3 7.044 2.591 2.585
C4 37.4 -32.7 -1.2 -1.758 44.956 7.207
O5 31.3 -132.0 -20.0 -1.725 -48.849 -10.078
C6 -66.1 63.5 -80.9 17.195 14.548 23.092
C7 -132.7 16.9 -162.6 -19.180 9.433 -13.195
C8 -238.1 120.9 -232.8 2.867 -5.655 -2.668
O9 -247.7 236.7 -209.8 -1.035 -0.435 0.046
O10 -299.6 53.8 -352.0 1.184 3.864 5.260
H11 184.4 -217.5 308.7 0.073 -1.905 1.476
H12 76.2 -227.8 183.4 1.467 2.825 4.121
H13 275.6 -111.0 108.3 -1.163 0.632 3.201
H14 249.4 -18.3 245.3 20.076 22.478 27.119
H15 164.0 113.7 68.8 -0.476 -0.148 0.443
H16 45.7 61.9 185.7 -2.397 1.299 1.102
H17 -71.9 178.3 -31.2 -0.290 -5.023 -2.847
H18 -125.8 -63.1 -203.8 0.906 -15.622 -7.350
H19 -358.5 129.1 -368.0 -0.506 -0.643 -1.526

Bond to hydrogen, length, relaxed length, force on H away from its neighbour:
N1–H11 99.8 101.1 1.683
N1–H12 112.4 101.0 -5.200
C2–H13 116.6 109.4 -3.216
C2–H14 79.2 109.0 40.541
C3–H15 110.9 109.4 -0.518
C3–H16 104.7 109.4 2.668
C6–H17 125.2 108.3 -5.721
C7–H18 90.2 108.1 17.272
O10–H19 96.9 96.6 0.060

C=C[C@@H](F)OC(=O)CC(=O)O

Energy above the relaxed shape: 76 zJ

atom x y z Fx Fy Fz
C1 -325.2 2.5 -76.2 -0.541 -2.276 -1.394
C2 -235.4 -85.2 -29.0 0.439 1.965 1.327
C3 -143.6 -39.1 85.7 -0.465 -8.284 -2.783
F4 -162.5 -130.5 191.8 0.094 1.603 -0.703
O5 -12.1 -61.9 40.2 0.379 1.076 0.580
C6 83.0 11.7 106.0 0.175 -0.877 -1.692
O7 57.7 84.5 196.6 0.302 0.514 0.646
C8 219.4 -10.8 40.9 -1.375 2.708 2.208
C9 235.2 76.9 -81.3 5.207 -6.466 3.481
O10 157.6 148.5 -125.0 -5.928 5.782 -3.173
O11 355.5 51.8 -136.3 0.422 0.780 -1.067
H12 -390.9 -27.4 -160.1 0.683 0.542 1.034
H13 -340.0 100.0 -34.2 0.206 0.452 0.185
H14 -222.2 -187.3 -67.7 0.006 1.072 0.422
H15 -159.0 56.0 118.8 -0.575 4.010 1.541
H16 233.3 -112.1 19.1 0.237 -2.363 -0.998
H17 293.5 16.4 115.2 0.320 0.222 -0.033
H18 356.9 108.1 -215.9 0.416 -0.461 0.420

Bond to hydrogen, length, relaxed length, force on H away from its neighbour:
C1–H12 110.7 107.9 -1.336
C1–H13 107.2 108.1 0.455
C2–H14 110.0 108.2 -1.143
C3–H15 101.9 108.6 4.331
C8–H16 104.5 108.9 2.529
C8–H17 108.4 108.8 0.252
O11–H18 97.5 96.6 -0.603

CC#C[C@@H]1O[C@H]1C(=O)O

Energy above the relaxed shape: 61 zJ

atom x y z Fx Fy Fz
C1 106.1 -254.7 -215.9 -0.009 -0.002 0.019
C2 57.4 -139.1 -141.7 0.027 -0.042 -0.016
C3 17.8 -43.4 -80.1 -0.023 0.063 0.044
C4 -31.9 70.4 -7.7 0.014 0.119 0.051
O5 65.7 159.8 49.3 0.024 -0.003 -0.119
C6 -13.7 81.3 138.2 -5.102 7.664 -4.958
C7 -115.0 157.9 218.3 -0.034 0.105 -0.160
O8 -182.1 107.1 303.4 0.012 -0.026 0.027
O9 -125.5 287.0 183.8 -0.025 -0.004 0.048
H10 24.5 -302.6 -269.4 -0.015 -0.011 -0.012
H11 181.5 -224.5 -288.2 0.017 0.007 -0.012
H12 150.3 -327.6 -148.3 0.003 -0.004 -0.002
H13 -117.0 121.6 -51.1 -0.004 0.010 -0.013
H14 31.2 11.1 184.1 5.105 -7.878 5.127
H15 -55.4 305.1 119.3 0.010 0.003 -0.022

Bond to hydrogen, length, relaxed length, force on H away from its neighbour:
C1–H10 108.7 108.7 0.022
C1–H11 108.7 108.7 0.022
C1–H12 108.8 108.8 0.003
C4–H13 108.4 108.4 0.013
C6–H14 95.1 108.1 10.696
O9–H15 97.0 97.0 0.022

O=C(/C=C\[C@@H]1CO1)OCCCO

Energy above the relaxed shape: 197 zJ

atom x y z Fx Fy Fz
O1 83.4 33.8 -15.8 2.009 2.499 -2.621
C2 27.7 -22.6 73.0 -1.241 -2.895 0.037
C3 10.3 -169.0 76.3 2.057 -4.232 -1.900
C4 75.4 -260.6 -10.7 -2.698 11.170 3.841
C5 164.3 -224.8 -117.6 1.883 -0.131 -0.732
C6 149.9 -290.2 -244.5 0.277 -4.681 -2.911
O7 255.8 -337.1 -149.3 -1.575 2.666 -1.706
O8 -32.0 34.0 173.6 -1.766 1.716 1.819
C9 -33.9 183.9 185.6 3.238 -4.246 -0.632
C10 -154.3 247.9 127.5 -2.023 -1.046 2.549
C11 -146.0 278.4 -14.8 -0.903 0.399 -4.146
O12 -158.5 159.8 -96.3 -2.285 2.281 0.787
H13 -54.1 -208.4 155.9 0.571 0.212 -0.703
H14 60.1 -356.4 6.4 -1.172 -7.115 0.905
H15 208.1 -126.4 -122.2 0.195 -0.015 0.569
H16 77.2 -375.2 -254.5 0.579 1.909 0.267
H17 179.6 -253.2 -348.4 -0.040 -0.054 3.094
H18 64.4 210.1 140.6 -1.370 0.850 0.240
H19 -25.3 187.8 292.0 -0.345 0.992 0.954
H20 -250.9 185.4 145.4 2.766 1.834 0.081
H21 -156.1 342.6 182.5 -0.990 0.089 -0.024
H22 -53.8 335.1 -42.3 -0.965 -0.623 0.400
H23 -234.4 338.4 -43.2 0.893 -0.055 0.167
H24 -72.9 124.9 -102.7 2.906 -1.528 -0.337

Bond to hydrogen, length, relaxed length, force on H away from its neighbour:
C3–H13 109.7 108.0 -0.921
C4–H14 98.5 108.4 7.258
C5–H15 107.8 107.7 0.041
C6–H16 112.3 108.2 -1.844
C6–H17 114.2 108.3 -2.842
C9–H18 111.2 108.8 -1.108
C9–H19 106.8 108.6 0.959
C10–H20 116.4 109.2 -3.267
C10–H21 109.5 109.3 0.081
C11–H22 111.7 109.5 -1.211
C11–H23 110.5 108.8 -0.787
O12–H24 92.7 96.3 3.283